**Computed bond lengths and angles of C=C[C@@]1(SC)N[C@@H](CN)[C@H]2CCCCC[C@@H]21 (gas phase, atoms numbered as in the SMILES, hydrogens last)**

bond     length (Å)
C1=C2    1.331
C2-C3    1.503
C3-S4    1.856
S4-C5    1.800
C3-N6    1.442
N6-C7    1.457
C7-C8    1.514
C8-N9    1.466
C7-C10   1.549
C10-C11  1.527
C11-C12  1.529
C12-C13  1.531
C13-C14  1.532
C14-C15  1.534
C15-C16  1.519
C16-C3   1.544
C16-C10  1.547

angle       value (degrees)
C1-C2-C3    127.4
C2-C3-S4    112.6
C2-C3-N6    109.9
C2-C3-C16   111.9
S4-C3-N6    113.8
S4-C3-C16   108.1
N6-C3-C16   99.8
C3-S4-C5    99.1
C3-N6-C7    107.2
N6-C7-C8    110.2
N6-C7-C10   103.0
C8-C7-C10   118.1
C7-C8-N9    108.4
C7-C10-C11  115.2